Proton affinities of COC(=O)C1CCC(C#N)C(C(=O)O)C1, calculated (gas phase, 298.15 K, from a machine-learned potential, ±3 kJ/mol):

ion formed: atom, proton affinity (kJ/mol)
- COC(=O)C1CCC(C#[NH+])C(C(=O)O)C1: N, 831
- COC(=O)C1CCC(C#N)C(C(=O)[OH2+])C1: O, 759